Calculated effects of one substituent (isolated molecules, 298.15 K, ±0.6 kcal/mol):

Bond dissociation enthalpy:

substituent	molecule	product	bond dissociation enthalpy (kcal/mol)
ethynyl	C#CC(=O)C(=O)C(C)=O	C#C[C]=O + CC(=O)[C]=O	66.4
methylthio	CSC(=O)C(=O)C(C)=O	CS[C]=O + CC(=O)[C]=O	66.8
H	CC(=O)C(=O)C=O	CC(=O)[C]=O + [CH]=O	67.1
methoxycarbonyl	COC(=O)C(=O)C(=O)C(C)=O	COC(=O)[C]=O + CC(=O)[C]=O	68.4
benzyl	CC(=O)C(=O)C(=O)Cc1ccccc1	CC(=O)[C]=O + O=[C]Cc1ccccc1	70.2
hydroxy	CC(=O)C(=O)C(=O)O	CC(=O)[C]=O + O=[C]O	74.4

substituent	molecule	product	bond dissociation enthalpy (kcal/mol)
hydroxy	C=Cc1ccc2c(O)c[nH]c2c1	C=Cc1ccc2c(c1)[N]C=C2O + [H]	83.3
acetamido	C=Cc1ccc2c(NC(C)=O)c[nH]c2c1	C=Cc1ccc2c(c1)[N]C=C2NC(C)=O + [H]	85.6
fluoro	C=Cc1ccc2c(F)c[nH]c2c1	C=Cc1ccc2c(c1)[N]C=C2F + [H]	86.9
ethyl	C=Cc1ccc2c(CC)c[nH]c2c1	C=Cc1ccc2c(c1)[N]C=C2CC + [H]	88.6
isopropyl	C=Cc1ccc2c(C(C)C)c[nH]c2c1	C=Cc1ccc2c(c1)[N]C=C2C(C)C + [H]	88.9
benzyl	C=Cc1ccc2c(Cc3ccccc3)c[nH]c2c1	C=Cc1ccc2c(c1)[N]C=C2Cc1ccccc1 + [H]	89.5
hydroxymethyl	C=Cc1ccc2c(CO)c[nH]c2c1	C=Cc1ccc2c(c1)[N]C=C2CO + [H]	90.2
H	C=Cc1ccc2cc[nH]c2c1	C=Cc1ccc2c(c1)[N]C=C2 + [H]	90.9
methoxycarbonyl	C=Cc1ccc2c(C(=O)OC)c[nH]c2c1	C=Cc1ccc2c(c1)[N]C=C2C(=O)OC + [H]	92.1
formyl	C=Cc1ccc2c(C=O)c[nH]c2c1	C=Cc1ccc2c(c1)[N]C=C2C=O + [H]	92.8
carboxy	C=Cc1ccc2c(C(=O)O)c[nH]c2c1	C=Cc1ccc2c(c1)[N]C=C2C(=O)O + [H]	93.0
methylsulfonyl	C=Cc1ccc2c(S(C)(=O)=O)c[nH]c2c1	C=Cc1ccc2c(c1)[N]C=C2S(C)(=O)=O + [H]	94.2

Deprotonation enthalpy:

substituent	molecule	product	deprotonation enthalpy (kcal/mol)
nitro	C#Cc1cccc(NC(=O)C[N+](=O)[O-])c1	C#Cc1cccc(NC(=O)[CH-][N+](=O)[O-])c1	322.9
formyl	C#Cc1cccc(NC(=O)CC=O)c1	C#Cc1cccc(NC(=O)[CH-]C=O)c1	327.3
acetyl	C#Cc1cccc(NC(=O)CC(C)=O)c1	C#Cc1cccc(NC(=O)[CH-]C(C)=O)c1	330.5
carboxy	C#Cc1cccc(NC(=O)CC(=O)O)c1	C#Cc1cccc(NC(=O)[CH-]C(=O)O)c1	331.9
cyano	C#Cc1cccc(NC(=O)CC#N)c1	C#Cc1cccc(NC(=O)[CH-]C#N)c1	334.3
methylsulfonyl	C#Cc1cccc(NC(=O)CS(C)(=O)=O)c1	C#Cc1cccc(NC(=O)[CH-]S(C)(=O)=O)c1	335.2
carbamoyl	C#Cc1cccc(NC(=O)CC(N)=O)c1	C#Cc1cccc(NC(=O)[CH-]C(N)=O)c1	338.0
bromo	C#Cc1cccc(NC(=O)CBr)c1	C#Cc1cccc(NC(=O)[CH-]Br)c1	355.0
hydroxymethyl	C#Cc1cccc(NC(=O)CCO)c1	C#Cc1cccc(NC(=O)[CH-]CO)c1	357.3
fluoro	C#Cc1cccc(NC(=O)CF)c1	C#Cc1cccc(NC(=O)[CH-]F)c1	364.2
H	C#Cc1cccc(NC(C)=O)c1	C#Cc1cccc(NC([CH2-])=O)c1	364.2
methyl	C#Cc1cccc(NC(=O)CC)c1	C#Cc1cccc(NC(=O)[CH-]C)c1	364.5